**Conformers (calculated, gas phase, atoms numbered as in the SMILES, hydrogens last, ±0.4 kJ/mol)**

**CC(=O)c1cc(C2CC2)ccn1**

| conformer | shape | relative energy (kJ/mol) |
| --- | --- | --- |
| 1 | C1-C2-C4-C5 180°; C5-C6-C7-C8 34° | 0.00 |
| 2 | C1-C2-C4-C5 -180°; C5-C6-C7-C8 145° | 1.01 |
| 3 | C1-C2-C4-C5 180°; C5-C6-C7-C8 126° | 7.93 |
| 4 | C1-C2-C4-C5 -7°; C5-C6-C7-C8 54° | 32.15 |

**CN(CCN)C(=O)CCF**

| conformer | shape | relative energy (kJ/mol) |
| --- | --- | --- |
| 1 | C1-N2-C3-C4 68°; N2-C3-C4-N5 59°; C3-C4-N5-H18 -70°; C1-N2-C6-O7 1°; N2-C6-C8-C9 -178° | 0.00 |
| 2 | C1-N2-C3-C4 91°; N2-C3-C4-N5 -63°; C3-C4-N5-H18 -74°; C1-N2-C6-O7 -173°; N2-C6-C8-C9 -179° | 1.87 |
| 3 | C1-N2-C3-C4 106°; N2-C3-C4-N5 -57°; C3-C4-N5-H18 75°; C1-N2-C6-O7 175°; N2-C6-C8-C9 -179° | 2.29 |
| 4 | C1-N2-C3-C4 72°; N2-C3-C4-N5 54°; C3-C4-N5-H18 48°; C1-N2-C6-O7 -170°; N2-C6-C8-C9 -98° | 2.93 |
| 5 | C1-N2-C3-C4 -65°; N2-C3-C4-N5 -59°; C3-C4-N5-H18 56°; C1-N2-C6-O7 0°; N2-C6-C8-C9 178° | 3.98 |

**NC(=O)N1C[C@@H](C(F)(F)F)[C@@H](Br)[C@@H]2NCSC[C@@H]21**

| conformer | shape | relative energy (kJ/mol) |
| --- | --- | --- |
| 1 | H19-N1-C2-O3 11°; N1-C2-N4-C5 -23°; C5-C6-C7-F8 -38°; C11 on C13 axial; N4 on C18 equatorial | 0.00 |
| 2 | H19-N1-C2-O3 -149°; N1-C2-N4-C5 173°; C5-C6-C7-F8 -44°; C11 on C13 axial; N4 on C18 equatorial | 0.70 |
| 3 | H19-N1-C2-O3 -145°; N1-C2-N4-C5 49°; C5-C6-C7-F8 -71°; C11 on C13 equatorial; N4 on C18 axial | 5.83 |
| 4 | H19-N1-C2-O3 10°; N1-C2-N4-C5 172°; C5-C6-C7-F8 -71°; C11 on C13 equatorial; N4 on C18 axial | 7.10 |
| 5 | H19-N1-C2-O3 -11°; N1-C2-N4-C5 -4°; C5-C6-C7-F8 -165°; C11 on C13 axial; N4 on C18 equatorial | 8.91 |